Computed bond dissociation enthalpy by substituent (isolated molecules, 298.15 K, ±0.5 kcal/mol):

| substituent | molecule | product | bond dissociation enthalpy (kcal/mol) |
| --- | --- | --- | --- |
| cyano | N#CC(O)Cc1ccncc1 | N#CC(O)[CH]c1ccncc1 + [H] | 93.5 |
| acetoxy | CC(=O)OC(O)Cc1ccncc1 | CC(=O)OC(O)[CH]c1ccncc1 + [H] | 92.3 |
| dimethylphosphino | CP(C)C(O)Cc1ccncc1 | CP(C)C(O)[CH]c1ccncc1 + [H] | 88.9 |
| methoxy | COC(O)Cc1ccncc1 | COC(O)[CH]c1ccncc1 + [H] | 94.6 |
| H | OCCc1ccncc1 | OC[CH]c1ccncc1 + [H] | 90.7 |
| 2-furyl | OC(Cc1ccncc1)c1ccco1 | OC([CH]c1ccncc1)c1ccco1 + [H] | 91.7 |
| 4-cyanophenyl | N#Cc1ccc(C(O)Cc2ccncc2)cc1 | N#Cc1ccc(C(O)[CH]c2ccncc2)cc1 + [H] | 91.3 |
| amino | NC(O)Cc1ccncc1 | NC(O)[CH]c1ccncc1 + [H] | 91.7 |

| substituent | molecule | product | bond dissociation enthalpy (kcal/mol) |
| --- | --- | --- | --- |
| 2-oxopropyl | CC(=O)CCOC(=N)CC(=O)O | CC(=O)C[CH]OC(=N)CC(=O)O + [H] | 98.1 |
| cyclopropyl | N=C(CC(=O)O)OCC1CC1 | N=C(CC(=O)O)O[CH]C1CC1 + [H] | 96.4 |
| silyl | N=C(CC(=O)O)OC[SiH3] | N=C(CC(=O)O)O[CH][SiH3] + [H] | 93.1 |
| cyano | N#CCOC(=N)CC(=O)O | N#C[CH]OC(=N)CC(=O)O + [H] | 90.3 |
| H | COC(=N)CC(=O)O | [CH2]OC(=N)CC(=O)O + [H] | 99.2 |
| 4-(trifluoromethyl)phenyl | N=C(CC(=O)O)OCc1ccc(C(F)(F)F)cc1 | N=C(CC(=O)O)O[CH]c1ccc(C(F)(F)F)cc1 + [H] | 87.2 |
| amino | N=C(CC(=O)O)OCN | N=C(CC(=O)O)O[CH]N + [H] | 97.9 |
| isopropyl | CC(C)COC(=N)CC(=O)O | CC(C)[CH]OC(=N)CC(=O)O + [H] | 98.3 |

| substituent | molecule | product | bond dissociation enthalpy (kcal/mol) |
| --- | --- | --- | --- |
| 4-nitrophenyl | CC(C(=O)O)c1ccc([N+](=O)[O-])cc1 | [CH3] + O=C(O)[CH]c1ccc([N+](=O)[O-])cc1 | 74.1 |
| cyclobutyl | CC(C(=O)O)C1CCC1 | [CH3] + O=C(O)[CH]C1CCC1 | 82.4 |
| formyl | CC(C=O)C(=O)O | [CH3] + O=C[CH]C(=O)O | 80.8 |
| trifluoromethoxy | CC(OC(F)(F)F)C(=O)O | [CH3] + O=C(O)[CH]OC(F)(F)F | 84.3 |
| cyanomethyl | CC(CC#N)C(=O)O | [CH3] + N#CC[CH]C(=O)O | 85.7 |
| propargyl | C#CCC(C)C(=O)O | C#CC[CH]C(=O)O + [CH3] | 84.5 |
| 4-aminophenyl | CC(C(=O)O)c1ccc(N)cc1 | [CH3] + Nc1ccc([CH]C(=O)O)cc1 | 72.8 |
| ethynyl | C#CC(C)C(=O)O | C#C[CH]C(=O)O + [CH3] | 74.7 |
| chloro | CC(Cl)C(=O)O | [CH3] + O=C(O)[CH]Cl | 82.7 |
| hydroxymethyl | CC(CO)C(=O)O | [CH3] + O=C(O)[CH]CO | 85.1 |
| dimethylphosphino | CC(C(=O)O)P(C)C | [CH3] + CP(C)[CH]C(=O)O | 79.2 |
| cyclopropyl | CC(C(=O)O)C1CC1 | [CH3] + O=C(O)[CH]C1CC1 | 79.2 |
| methylthio | CSC(C)C(=O)O | CS[CH]C(=O)O + [CH3] | 75.3 |
| fluoro | CC(F)C(=O)O | [CH3] + O=C(O)[CH]F | 85.8 |
| acetamido | CC(=O)NC(C)C(=O)O | CC(=O)N[CH]C(=O)O + [CH3] | 74.4 |
| vinyl | C=CC(C)C(=O)O | C=C[CH]C(=O)O + [CH3] | 70.3 |
| amino | alanine (CC(N)C(=O)O) | [CH3] + N[CH]C(=O)O | 70.6 |
| 4-cyanophenyl | CC(C(=O)O)c1ccc(C#N)cc1 | [CH3] + N#Cc1ccc([CH]C(=O)O)cc1 | 73.8 |
| hydroxy | lactic acid (CC(O)C(=O)O) | [CH3] + O=C(O)[CH]O | 75.9 |
| allyl | C=CCC(C)C(=O)O | C=CC[CH]C(=O)O + [CH3] | 83.5 |
| benzyl | CC(Cc1ccccc1)C(=O)O | [CH3] + O=C(O)[CH]Cc1ccccc1 | 84.1 |
| methoxycarbonyl | COC(=O)C(C)C(=O)O | COC(=O)[CH]C(=O)O + [CH3] | 81.8 |
| 4-(trifluoromethyl)phenyl | CC(C(=O)O)c1ccc(C(F)(F)F)cc1 | [CH3] + O=C(O)[CH]c1ccc(C(F)(F)F)cc1 | 74.2 |
| 2-hydroxyethyl | CC(CCO)C(=O)O | [CH3] + O=C(O)[CH]CCO | 82.7 |
| cyano | CC(C#N)C(=O)O | [CH3] + N#C[CH]C(=O)O | 80.3 |
| methyl | CC(C)C(=O)O | [CH3] + C[CH]C(=O)O | 82.3 |
| isopropyl | CC(C)C(C)C(=O)O | CC(C)[CH]C(=O)O + [CH3] | 82.4 |
| 4-chlorophenyl | CC(C(=O)O)c1ccc(Cl)cc1 | [CH3] + O=C(O)[CH]c1ccc(Cl)cc1 | 73.3 |
| difluoromethyl | CC(C(=O)O)C(F)F | [CH3] + O=C(O)[CH]C(F)F | 87.5 |
| 2-furyl | CC(C(=O)O)c1ccco1 | [CH3] + O=C(O)[CH]c1ccco1 | 68.0 |
| trifluoromethyl | CC(C(=O)O)C(F)(F)F | [CH3] + O=C(O)[CH]C(F)(F)F | 89.5 |
| dihydroxyboryl | CC(B(O)O)C(=O)O | [CH3] + O=C(O)[CH]B(O)O | 82.9 |
| fluoromethyl | CC(CF)C(=O)O | [CH3] + O=C(O)[CH]CF | 84.9 |
| ethyl | CCC(C)C(=O)O | CC[CH]C(=O)O + [CH3] | 83.1 |
| acetoxy | CC(=O)OC(C)C(=O)O | CC(=O)O[CH]C(=O)O + [CH3] | 84.5 |
| aminomethyl | CC(CN)C(=O)O | [CH3] + NC[CH]C(=O)O | 84.7 |
| carbamoyl | CC(C(N)=O)C(=O)O | [CH3] + NC(=O)[CH]C(=O)O | 81.7 |
| methylsulfonyl | CC(C(=O)O)S(C)(=O)=O | [CH3] + CS(=O)(=O)[CH]C(=O)O | 90.0 |
| phenoxy | CC(Oc1ccccc1)C(=O)O | [CH3] + O=C(O)[CH]Oc1ccccc1 | 80.6 |
| 4-methylphenyl | Cc1ccc(C(C)C(=O)O)cc1 | Cc1ccc([CH]C(=O)O)cc1 + [CH3] | 73.0 |